Conformers (computed, isolated molecules, atoms numbered as in the SMILES, hydrogens last, from a machine-learned potential, ±0.4 kJ/mol)

CP(C)CC[C@H](S)Br

| conformer | shape | energy above the lowest (kJ/mol) |
| --- | --- | --- |
| 1 | C1-P2-C4-C5 78°; P2-C4-C5-C6 63°; C4-C5-C6-S7 -171°; C5-C6-S7-H20 -52° | 0.00 |
| 2 | C1-P2-C4-C5 -78°; P2-C4-C5-C6 -65°; C4-C5-C6-S7 -63°; C5-C6-S7-H20 -56° | 0.89 |
| 3 | C1-P2-C4-C5 -175°; P2-C4-C5-C6 -179°; C4-C5-C6-S7 -173°; C5-C6-S7-H20 178° | 1.38 |
| 4 | C1-P2-C4-C5 -78°; P2-C4-C5-C6 173°; C4-C5-C6-S7 60°; C5-C6-S7-H20 -61° | 1.91 |
| 5 | C1-P2-C4-C5 -175°; P2-C4-C5-C6 -173°; C4-C5-C6-S7 -64°; C5-C6-S7-H20 180° | 2.07 |

CS(=O)(=O)[C@H](Br)CC[N+](=O)[O-]

| conformer | shape | energy above the lowest (kJ/mol) |
| --- | --- | --- |
| 1 | C1-S2-C5-Br6 -52°; S2-C5-C7-C8 -61°; C5-C7-C8-N9 -63°; C7-C8-N9-O10 177° | 0.00 |
| 2 | C1-S2-C5-Br6 -58°; S2-C5-C7-C8 -174°; C5-C7-C8-N9 67°; C7-C8-N9-O10 -80° | 0.80 |
| 3 | C1-S2-C5-Br6 -61°; S2-C5-C7-C8 -81°; C5-C7-C8-N9 -72°; C7-C8-N9-O10 79° | 3.14 |
| 4 | C1-S2-C5-Br6 -61°; S2-C5-C7-C8 63°; C5-C7-C8-N9 168°; C7-C8-N9-O10 145° | 4.88 |
| 5 | C1-S2-C5-Br6 -165°; S2-C5-C7-C8 -173°; C5-C7-C8-N9 67°; C7-C8-N9-O10 -171° | 7.32 |

CS(=O)(=O)[C@H](Br)CCc1ccc(C#N)cc1

| conformer | shape | energy above the lowest (kJ/mol) |
| --- | --- | --- |
| 1 | C1-S2-C5-Br6 -57°; S2-C5-C7-C8 -173°; C5-C7-C8-C9 56°; C7-C8-C9-C10 -108° | 0.00 |
| 2 | C1-S2-C5-Br6 -50°; S2-C5-C7-C8 -72°; C5-C7-C8-C9 -59°; C7-C8-C9-C10 -71° | 1.70 |
| 3 | C1-S2-C5-Br6 -55°; S2-C5-C7-C8 -170°; C5-C7-C8-C9 180°; C7-C8-C9-C10 93° | 5.76 |
| 4 | C1-S2-C5-Br6 62°; S2-C5-C7-C8 -71°; C5-C7-C8-C9 -57°; C7-C8-C9-C10 103° | 7.69 |
| 5 | C1-S2-C5-Br6 63°; S2-C5-C7-C8 -165°; C5-C7-C8-C9 -179°; C7-C8-C9-C10 96° | 7.92 |

CS(=O)(=O)CC[C@H](Br)[C@H]1CO1

| conformer | shape | energy above the lowest (kJ/mol) |
| --- | --- | --- |
| 1 | C1-S2-C5-C6 -175°; S2-C5-C6-C7 81°; C5-C6-C7-Br8 -175°; C6-C7-C9-C10 -147° | 0.00 |
| 2 | C1-S2-C5-C6 179°; S2-C5-C6-C7 177°; C5-C6-C7-Br8 -178°; C6-C7-C9-C10 -151° | 0.58 |
| 3 | C1-S2-C5-C6 -178°; S2-C5-C6-C7 -177°; C5-C6-C7-Br8 -63°; C6-C7-C9-C10 -146° | 1.31 |
| 4 | C1-S2-C5-C6 -132°; S2-C5-C6-C7 73°; C5-C6-C7-Br8 176°; C6-C7-C9-C10 -149° | 1.90 |
| 5 | C1-S2-C5-C6 71°; S2-C5-C6-C7 79°; C5-C6-C7-Br8 -172°; C6-C7-C9-C10 -146° | 3.40 |